# Bond lengths and angles of CC[C@@H]1[C@@H]2CCCCN[C@@H]2CCC[C@@H]1OC, calculated (isolated molecules, atoms numbered as in the SMILES, hydrogens last)

bond	length (Å)
C1-C2	1.524
C2-C3	1.534
C3-C4	1.545
C4-C5	1.538
C5-C6	1.530
C6-C7	1.528
C7-C8	1.520
C8-N9	1.460
N9-C10	1.467
C10-C11	1.530
C11-C12	1.527
C12-C13	1.526
C13-C14	1.518
C14-O15	1.423
O15-C16	1.408
C14-C3	1.538
C10-C4	1.538

angle	value (degrees)
C1-C2-C3	115.4
C2-C3-C4	118.4
C2-C3-C14	111.4
C4-C3-C14	110.2
C3-C4-C5	109.9
C3-C4-C10	118.2
C5-C4-C10	112.0
C4-C5-C6	116.7
C5-C6-C7	113.2
C6-C7-C8	115.1
C7-C8-N9	112.7
C8-N9-C10	113.0
N9-C10-C11	109.4
N9-C10-C4	112.7